Calculated conformers (gas phase, atoms numbered as in the SMILES, hydrogens last, ±0.004 eV)

CN(c1csc(C(=O)OC/C=N\O)n1)[C@H](O)C(F)(F)F:

conformer	shape	energy above the lowest (eV)
1	C1-N2-C3-C4 1°; S5-C6-C7-O8 -1°; C6-C7-O9-C10 -179°; C7-O9-C10-C11 -77°; O9-C10-C11-N12 -173°; hydrogen bond O16-H···N14 1.91 Å	0.000
2	C1-N2-C3-C4 1°; S5-C6-C7-O8 -1°; C6-C7-O9-C10 179°; C7-O9-C10-C11 77°; O9-C10-C11-N12 175°; hydrogen bond O16-H···N14 1.92 Å	0.001
3	C1-N2-C3-C4 1°; S5-C6-C7-O8 179°; C6-C7-O9-C10 179°; C7-O9-C10-C11 78°; O9-C10-C11-N12 172°; hydrogen bond O16-H···N14 1.93 Å	0.030
4	C1-N2-C3-C4 1°; S5-C6-C7-O8 1°; C6-C7-O9-C10 179°; C7-O9-C10-C11 70°; O9-C10-C11-N12 77°; hydrogen bond O16-H···N14 1.91 Å	0.051
5	C1-N2-C3-C4 1°; S5-C6-C7-O8 178°; C6-C7-O9-C10 180°; C7-O9-C10-C11 -71°; O9-C10-C11-N12 -82°; hydrogen bond O16-H···N14 1.92 Å	0.073

CN(c1csc(NC(=O)Nc2nnns2)c1)c1ccn(CCO)n1:

conformer	shape	energy above the lowest (eV)
1	C1-N2-C3-C4 -165°; S5-C6-N7-C8 97°; C6-N7-C8-O9 -175°; N7-C8-N10-C11 179°; C8-N10-C11-N12 -179°; hydrogen bond O23-H···N24 2.06 Å	0.000
2	C1-N2-C3-C4 -123°; S5-C6-N7-C8 3°; C6-N7-C8-O9 -1°; N7-C8-N10-C11 -1°; C8-N10-C11-N12 2°; hydrogen bond N7-H···N12 1.92 Å; hydrogen bond O23-H···N24 2.02 Å	0.044
3	C1-N2-C3-C4 -17°; S5-C6-N7-C8 -157°; C6-N7-C8-O9 -3°; N7-C8-N10-C11 179°; C8-N10-C11-N12 -180°; hydrogen bond O23-H···N24 2.02 Å	0.077
4	C1-N2-C3-C4 151°; S5-C6-N7-C8 -3°; C6-N7-C8-O9 0°; N7-C8-N10-C11 -180°; C8-N10-C11-N12 180°; hydrogen bond O23-H···N24 2.01 Å	0.117
5	C1-N2-C3-C4 -154°; S5-C6-N7-C8 -175°; C6-N7-C8-O9 0°; N7-C8-N10-C11 0°; C8-N10-C11-N12 1°; hydrogen bond N7-H···N12 1.91 Å	0.170

CN(c1csnn1)[C@H]1CC[C@H]2CCCC[C@@H]21:

conformer	shape	energy above the lowest (eV)
1	C1-N2-C3-C4 8°; C1-N2-C8-C9 -66°; C10 on C11 equatorial; C8 on C16 equatorial	0.000
2	C1-N2-C3-C4 -10°; C1-N2-C8-C9 -71°; C10 on C11 equatorial; C8 on C16 equatorial	0.024
3	C1-N2-C3-C4 155°; C1-N2-C8-C9 -73°; C10 on C11 equatorial; C8 on C16 equatorial	0.033
4	C1-N2-C3-C4 -162°; C1-N2-C8-C9 -65°; C10 on C11 equatorial; C8 on C16 equatorial	0.054

CN(c1csnn1)[C@H]1CC[C@@H]2CCCC[C@H]21:

conformer	shape	energy above the lowest (eV)
1	C1-N2-C3-C4 7°; C1-N2-C8-C9 -52°; C10 on C11 equatorial; C8 on C16 equatorial	0.000
2	C1-N2-C3-C4 -167°; C1-N2-C8-C9 -53°; C10 on C11 equatorial; C8 on C16 equatorial	0.046
3	C1-N2-C3-C4 -5°; C1-N2-C8-C9 -50°; C10 on C11 equatorial; C8 on C16 equatorial	0.048